## Computed electron affinities of radicals (gas phase, 298.15 K, machine-learned potential, ±0.5 kcal/mol)

| radical | anion | electron affinity (kcal/mol) |
| --- | --- | --- |
| [S]c1nnsn1 | [S-]c1nnsn1 | 74.8 |
| C1=C2CCNC2=C[N]1 | c1[n-]cc2c1CCN2 | 37.8 |
| c1[nH]cc2c1CC[N]2 | c1[nH]cc2c1CC[N-]2 | 15.1 |
| C1=C2COCNC2=C[N]1 | c1[n-]cc2c1COCN2 | 41.4 |
| c1[nH]cc2c1COC[N]2 | c1[nH]cc2c1COC[N-]2 | 21.6 |
| C1=C2OCOC2=C[N]1 | c1[n-]cc2c1OCO2 | 48.9 |
| C1=C2C(=N[N]1)NC1CCCCCC21 | c1[n-]nc2c1C1CCCCCC1N2 | 48.3 |
| c1[nH]nc2c1C1CCCCCC1[N]2 | c1[nH]nc2c1C1CCCCCC1[N-]2 | 30.1 |
| C1=C2CCCC2=N[N]1 | c1[n-]nc2c1CCC2 | 62.2 |
| C1=C2CCNCC2=N[N]1 | c1[n-]nc2c1CCNC2 | 64.8 |
| c1[nH]nc2c1CC[N]C2 | c1[nH]nc2c1CC[N-]C2 | 21.5 |
| C1=C2CCSC2=N[N]1 | c1[n-]nc2c1CCS2 | 61.0 |
| C1=C2CSC3CCCCC3C2=N[N]1 | c1[n-]nc2c1CSC1CCCCC21 | 69.7 |
| C1=C2OCNCC2=N[N]1 | c1[n-]nc2c1OCNC2 | 57.1 |
| C1=C(COC2CCCOC2)N=N[N]1 | c1[n-]nnc1COC1CCCOC1 | 84.2 |